## Reaction thermochemistry, computed (isolated molecules, 298.15 K, ±3 kJ/mol)

reaction: type | reaction enthalpy (kJ/mol) | Gibbs energy of reaction (kJ/mol)
- CONc1nc[nH]n1 + ClCl → ClCONc1nc[nH]n1 + Cl: chlorination of a saturated carbon | -131.6 | -129.2
- CONc1nc[nH]n1 + ClCl → CONc1n[nH]c(Cl)n1 + Cl: chlorination of the aromatic ring | -110.7 | -108.7
- CONc1nc[nH]n1 + O[N+](=O)[O-] → CONc1n[nH]c([N+](=O)[O-])n1 + O: nitration of the aromatic ring with nitric acid | -93.5 | -87.7
- CCCN=CCCO → C=CC=NCCC + O: loss of water | 36.7 | -11.7
- CCCN=CCCO + [H][H] → CCCNCCCO: hydrogenation of the C=N bond | -78.5 | -40.9
- CCCN=CCCO + ClCl → CCCN=CC(Cl)CO + Cl: chlorination of a saturated carbon | -120.7 | -119.3
- CCCN=CCCO + C → CC=NCCC + CCO: exchange of groups with methane | 23.2 | 10.9
- [N-]=[N+]=CC(=O)CC(=O)O + C → CCC(=O)O + [N-]=[N+]=CC=O: exchange of groups with methane | 30.9 | 21.6
- [N-]=[N+]=CC(=O)CC(=O)O + ClCl → [N-]=[N+]=CC(=O)C(Cl)C(=O)O + Cl: chlorination of a saturated carbon | -90.2 | -86.5
- [N-]=[N+]=CC(=O)CC(=O)O → CC(=O)C=[N+]=[N-] + O=C=O: loss of carbon dioxide | -34.8 | -79.7
- [N-]=[N+]=CC(=O)CC(=O)O + [H][H] → [N-]=[N+]=CC(O)CC(=O)O: hydrogenation of the C=O bond | -36.0 | 0.8